Calculated positions (Å), a relaxed molecule. Atoms in the order of the SMILES, hydrogens last

# C=CCC(C)(C)CC

Double bond: C1=C2

Angles: C1–C2–C3 124°, C2–C3–C4 115°, C3–C4–C5 110°, C3–C4–C6 108°, C3–C4–C7 111°, C5–C4–C6 108°, C5–C4–C7 108°, C6–C4–C7 111°, C4–C7–C8 116°

| atom | x (Å) | y (Å) | z (Å) |
| --- | --- | --- | --- |
| C1 | 0.795 | 2.605 | -1.086 |
| C2 | 0.984 | 1.293 | -1.223 |
| C3 | 1.165 | 0.344 | -0.081 |
| C4 | 0.090 | -0.758 | 0.026 |
| C5 | 0.122 | -1.642 | -1.220 |
| C6 | 0.421 | -1.622 | 1.241 |
| C7 | -1.316 | -0.156 | 0.151 |
| C8 | -1.546 | 0.753 | 1.352 |
| H9 | 0.760 | 3.068 | -0.108 |
| H10 | 0.675 | 3.251 | -1.945 |
| H11 | 1.018 | 0.874 | -2.223 |
| H12 | 2.135 | -0.155 | -0.177 |
| H13 | 1.197 | 0.911 | 0.852 |
| H14 | -0.567 | -2.480 | -1.106 |
| H15 | -0.177 | -1.089 | -2.110 |
| H16 | 1.121 | -2.047 | -1.387 |
| H17 | 1.378 | -2.126 | 1.100 |
| H18 | 0.490 | -1.026 | 2.152 |
| H19 | -0.343 | -2.386 | 1.391 |
| H20 | -1.534 | 0.402 | -0.762 |
| H21 | -2.030 | -0.984 | 0.186 |
| H22 | -1.382 | 0.231 | 2.293 |
| H23 | -2.572 | 1.121 | 1.356 |
| H24 | -0.889 | 1.621 | 1.328 |